Reaction enthalpies from bond strengths (computed, isolated molecules, 298.15 K, bond dissociation enthalpies in kcal/mol, from a machine-learned potential, ±0.5 kcal/mol)

CCOc1nn[nH]n1 + hydrogen chloride, Cl -> Clc1nn[nH]n1 + ethanol, CCO; broken C-O in CCOc1nn[nH]n1 112.6, Cl-H in hydrogen chloride, Cl 103.0; formed C-Cl in Clc1nn[nH]n1 101.2, O-H in ethanol, CCO 104.8; ΔH 215.6 - 206.0 = 9.6 kcal/mol

CCOc1nnc(F)cc1NN + chlorine, ClCl -> hydrogen chloride, Cl + CC(Cl)Oc1nnc(F)cc1NN; broken H-C in CCOc1nnc(F)cc1NN 98.1, Cl-Cl in chlorine, ClCl 57.8; formed H-Cl in hydrogen chloride, Cl 103.0, C-Cl in CC(Cl)Oc1nnc(F)cc1NN 83.6; ΔH 155.9 - 186.6 = -30.7 kcal/mol

CCOc1nnc(N)s1 + water, O -> methanol, CO + COc1nnc(N)s1; broken C-C in CCOc1nnc(N)s1 91.2, O-H in water, O 118.6; formed C-O in methanol, CO 91.8, C-H in COc1nnc(N)s1 99.9; ΔH 209.8 - 191.7 = 18.1 kcal/mol

CCOc1nnco1 + hydrogen bromide, Br -> bromoethane, CCBr + Oc1nnco1; broken C-O in CCOc1nnco1 65.4, Br-H in hydrogen bromide, Br 87.2; formed C-Br in bromoethane, CCBr 70.9, O-H in Oc1nnco1 84.3; ΔH 152.6 - 155.2 = -2.6 kcal/mol

CCOc1nncs1 + ammonia, N -> Nc1nncs1 + ethanol, CCO; broken C-O in CCOc1nncs1 106.1, N-H in ammonia, N 107.2; formed C-N in Nc1nncs1 107.7, O-H in ethanol, CCO 104.8; ΔH 213.3 - 212.5 = 0.8 kcal/mol

CCOc1nnn[nH]1 + ammonia, N -> methylamine, CN + COc1nnn[nH]1; broken C-C in CCOc1nnn[nH]1 92.1, N-H in ammonia, N 107.2; formed C-N in methylamine, CN 84.2, C-H in COc1nnn[nH]1 100.6; ΔH 199.3 - 184.8 = 14.5 kcal/mol